A relaxed molecule: calculated positions (Å); atoms in the order of the SMILES, hydrogens last

27
C10H12N2O2S
C -0.148 4.179 1.025
C -0.292 2.905 0.245
C -0.978 1.816 0.785
C -1.127 0.633 0.076
C -0.556 0.502 -1.190
N -0.700 -0.690 -1.938
C -0.328 -1.947 -1.566
S -0.479 -3.226 -2.625
N 0.160 -2.082 -0.322
C 0.585 -3.348 0.204
C 0.990 -3.153 1.638
O 0.953 -2.105 2.231
O 1.405 -4.302 2.189
C 0.132 1.580 -1.741
C 0.249 2.769 -1.032
H 0.428 4.015 1.936
H 0.360 4.943 0.439
H -1.123 4.568 1.318
H -1.421 1.901 1.769
H -1.700 -0.184 0.493
H -0.909 -0.618 -2.920
H 0.284 -1.282 0.281
H -0.214 -4.088 0.150
H 1.425 -3.763 -0.355
H 1.646 -4.102 3.102
H 0.576 1.480 -2.722
H 0.783 3.599 -1.476

Bonds of each atom but hydrogen, with their lengths:
C1: C2 1.501, H16 1.090, H17 1.089, H18 1.090
C2: C1 1.501, C3 1.396, C15 1.394
C3: C2 1.396, C4 1.387, H19 1.082
C4: C3 1.387, C5 1.395, H20 1.082
C5: C4 1.395, N6 1.415, C14 1.392
N6: C5 1.415, C7 1.363, H21 1.007
C7: N6 1.363, S8 1.667, N9 1.343
S8: C7 1.667
N9: C7 1.343, C10 1.435, H22 1.009
C10: N9 1.435, C11 1.503, H23 1.090, H24 1.091
C11: C10 1.503, O12 1.205, O13 1.340
O12: C11 1.205
O13: C11 1.340, H25 0.965
C14: C5 1.392, C15 1.389, H26 1.081
C15: C2 1.394, C14 1.389, H27 1.082

Double bonds: C7=S8, C11=O12
Aromatic bonds: C2:C3, C2:C15, C3:C4, C4:C5, C5:C14, C14:C15

SMILES: Cc1ccc(NC(=S)NCC(=O)O)cc1